**Conformers (computed, gas phase, atoms numbered as in the SMILES, hydrogens last, from a machine-learned potential, ±0.4 kJ/mol)**

CC(=O)NC1CCN(CN)CC1

conformer: shape | energy above the lowest (kJ/mol)
1: C1-C2-N4-C5 175°; C2-N4-C5-C6 157°; C7-N8-C9-N10 169°; N8-C9-N10-H24 -49°; N4 on C5 equatorial; C9 on N8 equatorial | 0.00
2: C1-C2-N4-C5 179°; C2-N4-C5-C6 155°; C7-N8-C9-N10 67°; N8-C9-N10-H24 -171°; N4 on C5 equatorial; C9 on N8 equatorial | 1.43
3: C1-C2-N4-C5 176°; C2-N4-C5-C6 159°; C7-N8-C9-N10 -62°; N8-C9-N10-H24 155°; N4 on C5 equatorial; C9 on N8 equatorial | 4.53
4: C1-C2-N4-C5 -179°; C2-N4-C5-C6 -63°; C7-N8-C9-N10 67°; N8-C9-N10-H24 -173°; N4 on C5 equatorial; C9 on N8 equatorial | 11.36
5: C1-C2-N4-C5 13°; C2-N4-C5-C6 86°; C7-N8-C9-N10 67°; N8-C9-N10-H24 71°; N4 on C5 equatorial; C9 on N8 equatorial | 12.29

FCSSCC(F)(F)F

1: F1-C2-S3-S4 -74°; C2-S3-S4-C5 86°; S3-S4-C5-C6 86°; S4-C5-C6-F7 179° | 0.00
2: F1-C2-S3-S4 -78°; C2-S3-S4-C5 -99°; S3-S4-C5-C6 87°; S4-C5-C6-F7 -64° | 3.09
3: F1-C2-S3-S4 -75°; C2-S3-S4-C5 84°; S3-S4-C5-C6 176°; S4-C5-C6-F7 -179° | 5.07
4: F1-C2-S3-S4 -75°; C2-S3-S4-C5 -95°; S3-S4-C5-C6 -84°; S4-C5-C6-F7 -180° | 7.02
5: F1-C2-S3-S4 -76°; C2-S3-S4-C5 -91°; S3-S4-C5-C6 -178°; S4-C5-C6-F7 180° | 12.77

13
FCSSCC(F)(F)F conformer 1, 0.00 kJ/mol
F -1.079 -1.698 -1.541
C -2.137 -0.860 -1.247
S -1.578 0.768 -0.756
S -0.863 0.386 1.111
C 0.837 -0.142 0.791
C 1.817 1.002 0.702
F 3.050 0.528 0.477
F 1.863 1.706 1.835
F 1.527 1.847 -0.287
H -2.736 -0.729 -2.148
H -2.714 -1.316 -0.448
H 1.135 -0.767 1.632
H 0.878 -0.727 -0.122

13
FCSSCC(F)(F)F conformer 2, 3.09 kJ/mol
F -1.617 0.534 2.865
C -1.192 -0.442 1.995
S 0.599 -0.528 1.915
S 1.089 1.049 0.725
C 1.331 0.293 -0.900
C 0.079 0.160 -1.729
F -0.814 -0.668 -1.172
F -0.528 1.332 -1.917
F 0.377 -0.337 -2.935
H -1.522 -1.411 2.372
H -1.604 -0.238 1.013
H 1.787 -0.688 -0.791
H 2.014 0.945 -1.442

13
FCSSCC(F)(F)F conformer 3, 5.07 kJ/mol
F -0.343 1.287 -2.143
C 0.957 1.655 -1.857
S 1.900 0.295 -1.173
S 1.158 0.185 0.715
C -0.315 -0.844 0.429
C -1.002 -1.146 1.737
F -2.074 -1.917 1.528
F -0.202 -1.794 2.587
F -1.420 -0.035 2.350
H 0.928 2.478 -1.148
H 1.449 1.943 -2.785
H -0.019 -1.786 -0.026
H -1.016 -0.321 -0.216

13
FCSSCC(F)(F)F conformer 4, 7.02 kJ/mol
F 2.909 -1.644 -1.406
C 2.513 -0.485 -0.782
S 1.484 -0.800 0.652
S -0.287 -1.314 -0.215
C -1.190 0.252 -0.244
C -1.906 0.563 1.048
F -2.553 1.732 0.940
F -1.071 0.663 2.081
F -2.812 -0.369 1.348
H 3.399 0.032 -0.412
H 1.977 0.126 -1.505
H -0.519 1.074 -0.481
H -1.943 0.169 -1.026

CP(C)[C@H]1CCCC[C@H]1/C(F)=N\O

1: C1-P2-C4-C5 71°; C8-C9-C10-F11 71°; C10-N12-O13-H30 -180°; P2 on C4 equatorial; C10 on C9 axial | 0.00
2: C1-P2-C4-C5 157°; C8-C9-C10-F11 28°; C10-N12-O13-H30 177°; P2 on C4 axial; C10 on C9 equatorial | 1.23
3: C1-P2-C4-C5 -173°; C8-C9-C10-F11 75°; C10-N12-O13-H30 -180°; P2 on C4 equatorial; C10 on C9 axial | 5.47
4: C1-P2-C4-C5 -38°; C8-C9-C10-F11 69°; C10-N12-O13-H30 -177°; P2 on C4 equatorial; C10 on C9 axial | 5.71

CP(C)[C@H]1CCCC[C@@H]1/C(F)=N/O

1: C1-P2-C4-C5 158°; C8-C9-C10-F11 -64°; C10-N12-O13-H30 180°; P2 on C4 equatorial; C10 on C9 equatorial | 0.00
2: C1-P2-C4-C5 169°; C8-C9-C10-F11 -67°; C10-N12-O13-H30 -180°; P2 on C4 equatorial; C10 on C9 equatorial | 2.93
3: C1-P2-C4-C5 58°; C8-C9-C10-F11 139°; C10-N12-O13-H30 -180°; P2 on C4 equatorial; C10 on C9 equatorial | 7.15
4: C1-P2-C4-C5 41°; C8-C9-C10-F11 -65°; C10-N12-O13-H30 -3°; P2 on C4 equatorial; C10 on C9 equatorial | 9.39
5: C1-P2-C4-C5 -88°; C8-C9-C10-F11 -66°; C10-N12-O13-H30 2°; P2 on C4 equatorial; C10 on C9 equatorial | 10.58

CP(C)[C@H]1CCCC[C@@H]1/C(F)=N\O

1: C1-P2-C4-C5 60°; C8-C9-C10-F11 -70°; C10-N12-O13-H30 179°; P2 on C4 equatorial; C10 on C9 equatorial | 0.00
2: C1-P2-C4-C5 48°; C8-C9-C10-F11 -64°; C10-N12-O13-H30 179°; P2 on C4 equatorial; C10 on C9 equatorial | 0.83
3: C1-P2-C4-C5 162°; C8-C9-C10-F11 114°; C10-N12-O13-H30 179°; P2 on C4 equatorial; C10 on C9 equatorial | 8.10
4: C1-P2-C4-C5 -44°; C8-C9-C10-F11 112°; C10-N12-O13-H30 -179°; P2 on C4 equatorial; C10 on C9 equatorial | 9.84

CN[C@H]1CNC[C@H](/C=N/O)[C@H]1O

1: C1-N2-C3-C4 159°; C6-C7-C8-N9 -3°; C8-N9-O10-H25 -179°; C7-C11-O12-H27 156°; N2 on C3 equatorial; C8 on C7 axial; O12 on C11 axial; hydrogen bond O12-H···N2 2.13 Å | 0.00
2: C1-N2-C3-C4 78°; C6-C7-C8-N9 1°; C8-N9-O10-H25 179°; C7-C11-O12-H27 89°; N2 on C3 axial; C8 on C7 equatorial; O12 on C11 equatorial; hydrogen bond O12-H···N2 2.12 Å | 4.71
3: C1-N2-C3-C4 59°; C6-C7-C8-N9 -2°; C8-N9-O10-H25 -178°; C7-C11-O12-H27 157°; N2 on C3 equatorial; C8 on C7 axial; O12 on C11 axial; hydrogen bond O12-H···N2 2.16 Å | 4.91
4: C1-N2-C3-C4 77°; C6-C7-C8-N9 105°; C8-N9-O10-H25 -177°; C7-C11-O12-H27 86°; N2 on C3 axial; C8 on C7 equatorial; O12 on C11 equatorial; hydrogen bond O12-H···N2 2.16 Å | 6.74
5: C1-N2-C3-C4 60°; C6-C7-C8-N9 126°; C8-N9-O10-H25 179°; C7-C11-O12-H27 158°; N2 on C3 equatorial; C8 on C7 axial; O12 on C11 axial; hydrogen bond O12-H···N2 2.17 Å | 11.49